## Computed reaction enthalpies from bond strengths (gas phase, 298.15 K, bond dissociation enthalpies in kcal/mol, ±0.6 kcal/mol)

CS(=O)(=O)c1cccc(OCN)c1 + chlorine (ClCl) -> hydrogen chloride (Cl) + CS(=O)(=O)c1ccc(Cl)c(OCN)c1
Broken: H-C in CS(=O)(=O)c1cccc(OCN)c1 112.5, Cl-Cl in chlorine (ClCl) 57.8
Formed: H-Cl in hydrogen chloride (Cl) 103.0, C-Cl in CS(=O)(=O)c1ccc(Cl)c(OCN)c1 94.8
ΔH = 170.3 - 197.8 = -27.5 kcal/mol